# Bonds broken and formed (computed, gas phase, 298.15 K, bond dissociation enthalpies in kcal/mol, machine-learned potential, ±0.7 kcal/mol)

CC(C)C(N)C(=O)OCCc1ccccc1 + CCl → CC(C)(C)C(N)C(=O)OCCc1ccccc1 + Cl: ΔH -9.2 kcal/mol
  broken: C-H in CC(C)C(N)C(=O)OCCc1ccccc1 96.8, C-Cl in CCl 83.6
  formed: C-C in CC(C)(C)C(N)C(=O)OCCc1ccccc1 86.6, H-Cl in Cl 103.0